Bond strengths (computed, gas phase, 298.15 K, from a machine-learned potential, ±0.6 kcal/mol)

FC(F)(F)C1OCCC2CCCC2O1:

| bond | radicals formed | bond dissociation enthalpy (kcal/mol) |
| --- | --- | --- |
| C-F | [F] + F[C](F)C1OCCC2CCCC2O1 | 126.9 |
| C-H | FC(F)(F)C1OC[CH]C2CCCC2O1 + [H] | 99.3 |
| C-H | FC(F)(F)C1O[CH]CC2CCCC2O1 + [H] | 97.9 |
| C-H | FC(F)(F)C1OCCC2CC[CH]C2O1 + [H] | 97.7 |
| C-H | FC(F)(F)C1OCCC2[CH]CCC2O1 + [H] | 97.1 |
| C-H | FC(F)(F)C1OCCC2C[CH]CC2O1 + [H] | 96.6 |
| C-H | FC(F)(F)[C]1OCCC2CCCC2O1 + [H] | 95.5 |
| C-H | FC(F)(F)C1OCC[C]2CCCC2O1 + [H] | 95.2 |
| C-C | F[C](F)F + [CH]1OCCC2CCCC2O1 | 94.8 |
| C-H | FC(F)(F)C1OCCC2CCC[C]2O1 + [H] | 94.2 |

CC(C)(C)N1CC(C(=O)O)CC1=O:

| bond | radicals formed | bond dissociation enthalpy (kcal/mol) |
| --- | --- | --- |
| C-O | CC(C)(C)N1CC([C]=O)CC1=O + [OH] | 109.5 |
| O-H | CC(C)(C)N1CC(C([O])=O)CC1=O + [H] | 109.5 |
| C-H | [CH2]C(C)(C)N1CC(C(=O)O)CC1=O + [H] | 102.7 |
| C-H | CC(C)(C)N1CC(C(=O)O)[CH]C1=O + [H] | 95.6 |
| C-H | CC(C)(C)N1[CH]C(C(=O)O)CC1=O + [H] | 92.2 |
| C-N | C[C](C)C + O=C1CC(C(=O)O)C[N]1 | 91.4 |
| C-H | CC(C)(C)N1C[C](C(=O)O)CC1=O + [H] | 90.1 |
| C-C | CC(C)(C)N1C[CH]CC1=O + O=[C]O | 90.0 |
| C-C | [CH3] + C[C](C)N1CC(C(=O)O)CC1=O | 83.4 |

NC=Cc1ccc([N+](=O)[O-])cc1:

| bond | radicals formed | bond dissociation enthalpy (kcal/mol) |
| --- | --- | --- |
| C-C | [CH]=CN + O=[N+]([O-])c1cc[c]cc1 | 119.9 |
| C-H | NC=Cc1c[c]c([N+](=O)[O-])cc1 + [H] | 115.4 |
| C-H | NC=Cc1[c]cc([N+](=O)[O-])cc1 + [H] | 113.7 |
| C-H | N[C]=Cc1ccc([N+](=O)[O-])cc1 + [H] | 106.5 |
| C-H | NC=[C]c1ccc([N+](=O)[O-])cc1 + [H] | 106.3 |
| C-N | [NH2] + [CH]=Cc1ccc([N+](=O)[O-])cc1 | 103.6 |
| N-H | [NH]C=Cc1ccc([N+](=O)[O-])cc1 + [H] | 84.2 |
| C-N | NC=Cc1cc[c]cc1 + O=[N+][O-] | 75.0 |

NC1CCSCC1F:

| bond | radicals formed | bond dissociation enthalpy (kcal/mol) |
| --- | --- | --- |
| C-F | NC1[CH]CSCC1 + [F] | 114.8 |
| N-H | [NH]C1CCSCC1F + [H] | 101.2 |
| C-H | NC1CCSC[C]1F + [H] | 99.5 |
| C-H | NC1[CH]CSCC1F + [H] | 98.4 |
| C-H | NC1CCS[CH]C1F + [H] | 94.5 |
| C-H | NC1C[CH]SCC1F + [H] | 93.8 |
| C-H | N[C]1CCSCC1F + [H] | 91.2 |
| C-N | [NH2] + FC1[CH]CCSC1 | 88.0 |

C=CC1CCC(C(C)=O)CC1NC(C)=O:

| bond | radicals formed | bond dissociation enthalpy (kcal/mol) |
| --- | --- | --- |
| C-H | [CH]=CC1CCC(C(C)=O)CC1NC(C)=O + [H] | 112.8 |
| C-H | C=[C]C1CCC(C(C)=O)CC1NC(C)=O + [H] | 109.9 |
| N-H | C=CC1CCC(C(C)=O)CC1[N]C(C)=O + [H] | 108.5 |
| C-H | C=CC1CCC(C(C)=O)[CH]C1NC(C)=O + [H] | 101.8 |
| C-C | [CH]=C + CC(=O)NC1[CH]CCC(C(C)=O)C1 | 101.3 |
| C-H | C=CC1C[CH]C(C(C)=O)CC1NC(C)=O + [H] | 100.3 |
| C-H | C=CC1[CH]CC(C(C)=O)CC1NC(C)=O + [H] | 100.1 |
| C-H | [CH2]C(=O)NC1CC(C(C)=O)CCC1C=C + [H] | 99.9 |
| C-N | C=CC1[CH]CC(C(C)=O)CC1 + CC([NH])=O | 98.9 |
| C-N | C=CC1CCC(C(C)=O)CC1[NH] + C[C]=O | 98.7 |
| C-H | [CH2]C(=O)C1CCC(C=C)C(NC(C)=O)C1 + [H] | 96.8 |
| C-H | C=CC1CCC(C(C)=O)C[C]1NC(C)=O + [H] | 95.8 |
| C-H | C=CC1CC[C](C(C)=O)CC1NC(C)=O + [H] | 90.5 |
| C-C | C=CC1CCC(C(C)=O)CC1N[C]=O + [CH3] | 88.9 |
| C-H | C=C[C]1CCC(C(C)=O)CC1NC(C)=O + [H] | 87.2 |
| C-C | C=CC1CCC([C]=O)CC1NC(C)=O + [CH3] | 85.8 |
| C-C | C=CC1CC[CH]CC1NC(C)=O + C[C]=O | 83.8 |

COC(=O)C1CCC(Cc2ccccc2)C1:

| bond | radicals formed | bond dissociation enthalpy (kcal/mol) |
| --- | --- | --- |
| C-H | COC(=O)C1CCC(Cc2cc[c]cc2)C1 + [H] | 112.9 |
| C-H | COC(=O)C1CCC(Cc2c[c]ccc2)C1 + [H] | 112.4 |
| C-H | COC(=O)C1CCC(Cc2[c]cccc2)C1 + [H] | 112.4 |
| C-C | [CH2]C1CCC(C(=O)OC)C1 + [c]1ccccc1 | 103.3 |
| C-O | C[O] + O=[C]C1CCC(Cc2ccccc2)C1 | 100.1 |
| C-H | [CH2]OC(=O)C1CCC(Cc2ccccc2)C1 + [H] | 99.3 |
| C-H | COC(=O)C1[CH]C(Cc2ccccc2)CC1 + [H] | 97.1 |
| C-H | COC(=O)C1C[CH]C(Cc2ccccc2)C1 + [H] | 97.0 |
| C-H | COC(=O)C1[CH]CC(Cc2ccccc2)C1 + [H] | 97.0 |
| C-H | COC(=O)C1CC[C](Cc2ccccc2)C1 + [H] | 95.5 |
| C-C | CO[C]=O + [CH]1CCC(Cc2ccccc2)C1 | 90.7 |
| C-H | COC(=O)[C]1CCC(Cc2ccccc2)C1 + [H] | 88.8 |
| C-H | COC(=O)C1CCC([CH]c2ccccc2)C1 + [H] | 88.5 |
| C-O | [CH3] + [O]C(=O)C1CCC(Cc2ccccc2)C1 | 87.1 |
| C-C | COC(=O)C1C[CH]CC1 + [CH2]c1ccccc1 | 75.0 |

C=Cc1cccnc1:

| bond | radicals formed | bond dissociation enthalpy (kcal/mol) |
| --- | --- | --- |
| C-C | [CH]=C + [c]1cccnc1 | 116.3 |
| C-H | C=Cc1c[c]cnc1 + [H] | 113.0 |
| C-H | C=Cc1[c]ccnc1 + [H] | 111.6 |
| C-H | [CH]=Cc1cccnc1 + [H] | 111.0 |
| C-H | C=Cc1cc[c]nc1 + [H] | 107.6 |
| C-H | C=Cc1[c]nccc1 + [H] | 106.3 |
| C-H | C=[C]c1cccnc1 + [H] | 103.4 |